## Calculated geometry (gas phase, Å, at the energy minimum)

### NCc1cc(Br)c(/C=N\O)c(C(=O)Oc2ccnc3nc[nH]c23)n1, C14H11BrN6O3

Rotational constants (GHz): 0.383, 0.108, 0.087

35
NCc1cc(Br)c(/C=N\O)c(C(=O)Oc2ccnc3nc[nH]c23)n1
C -0.500 -0.822 -3.099
Br 2.135 -3.930 -2.500
H -1.634 3.233 0.676
C -0.177 1.286 2.973
C 0.969 -2.477 -2.223
H -2.274 -0.496 -4.195
C -1.261 2.896 1.631
H 2.814 -0.243 1.509
C 1.460 -2.562 0.225
C -0.112 -0.887 -0.848
H 1.411 -3.631 0.378
C 0.668 0.479 4.825
C -1.240 -0.147 -4.225
N -0.716 -0.315 -1.881
O 2.219 -0.567 0.828
N -0.926 3.376 3.980
H -1.329 -0.242 -6.260
H 0.167 0.037 -5.696
C 0.333 -1.913 -3.317
H -1.867 4.661 2.687
H 0.585 -0.685 3.043
H 0.474 -2.294 -4.316
N 2.173 -1.943 1.087
C -0.477 -0.356 0.505
C -0.641 1.664 1.720
C -0.341 2.182 4.056
H 1.152 -0.233 5.474
N 0.500 0.212 3.492
N 0.209 1.638 5.203
O -0.437 0.983 0.531
H -1.264 0.922 -3.999
N -0.681 -0.487 -5.526
O -0.779 -1.063 1.430
C -1.381 3.698 2.772
C 0.769 -1.974 -0.939

### NCc1cc(C(=O)O[C@@]2(Cl)CSc3nnoc32)nc2nncnc12, C12H8ClN7O3S

Rotational constants (GHz): 0.407, 0.106, 0.091

32
NCc1cc(C(=O)O[C@@]2(Cl)CSc3nnoc32)nc2nncnc12
C -1.971 3.292 1.231
C -0.774 0.644 0.805
C 1.883 -1.978 0.457
C 0.148 -0.338 0.143
H 0.933 -0.947 2.067
H 3.224 -3.180 3.233
C 2.609 -2.964 -2.893
C 2.828 -2.815 1.271
Cl -3.803 1.232 1.410
C 0.986 -1.306 -1.714
C 1.877 -2.092 -0.962
N 0.951 -1.391 -3.074
H 2.535 -3.859 1.154
N 2.767 -2.468 2.682
O -3.825 2.331 -1.801
N -4.265 4.494 -1.620
N 1.760 -2.219 -3.660
C -3.515 4.098 -0.546
S -2.940 4.825 0.927
N -4.466 3.511 -2.378
C -2.581 2.114 0.434
H -0.963 3.456 0.851
H -1.938 3.089 2.294
H 3.259 -1.602 2.859
H 3.823 -2.733 0.822
O -0.734 0.902 1.978
N 0.117 -0.423 -1.163
H 3.252 -3.628 -3.452
C 1.001 -1.085 0.999
C -3.265 2.783 -0.695
O -1.629 1.206 -0.073
N 2.716 -2.949 -1.588

### NCc1cc(C(F)(F)F)c(B(O)O)cc1S(=O)(=O)CB(O)O, C9H12B2F3NO6S

Rotational constants (GHz): 0.372, 0.179, 0.151

34
NCc1cc(C(F)(F)F)c(B(O)O)cc1S(=O)(=O)CB(O)O
H -4.088 -0.133 -1.810
H -1.435 2.313 -1.380
B -2.306 0.431 -2.292
N -0.438 3.218 0.538
C 0.812 1.129 0.633
C 0.954 0.402 1.813
H 1.528 3.007 -0.087
H -0.714 -3.588 2.002
H 1.850 -3.405 -0.911
C 0.535 -0.995 -0.515
O 1.259 -3.967 -0.411
H 1.359 2.891 1.666
C 0.592 0.396 -0.542
H 1.144 0.938 2.732
H -0.364 4.222 0.444
C 0.666 -1.727 0.669
H -1.320 2.220 -3.147
O -0.239 -4.074 1.327
B 0.566 -3.310 0.555
S 0.414 1.151 -2.150
O 0.602 0.097 -3.122
C 1.022 -1.693 3.157
C 0.874 -0.985 1.836
C -1.272 1.639 -2.221
O -2.049 -0.722 -2.952
H -1.010 3.037 1.353
O 1.266 2.300 -2.217
O -3.503 0.618 -1.681
F 1.451 -0.888 4.127
H -1.154 -0.724 -3.319
C 0.894 2.633 0.711
F -0.160 -2.199 3.569
F 1.874 -2.717 3.078
H 0.389 -1.515 -1.452

### NCc1cc([C@@H](F)C(=O)[C@]2(F)CCNC2)ccc1C(F)F, C14H16F4N2O

Rotational constants (GHz): 0.488, 0.179, 0.158

37
NCc1cc([C@@H](F)C(=O)[C@]2(F)CCNC2)ccc1C(F)F
C -1.239 1.009 -0.292
H 1.856 0.441 1.129
C -0.609 0.254 -1.282
H 0.671 0.290 -3.009
H -4.383 -1.056 1.418
C -2.451 -0.933 0.436
C 4.010 0.275 -1.013
F -3.668 -2.871 1.005
H -2.341 2.265 1.632
F -2.914 -1.627 2.633
C 2.504 0.039 -0.902
H -4.749 1.951 2.005
C -3.435 -1.584 1.368
C 3.742 -0.695 1.055
H 3.803 -1.643 1.583
H -2.059 -2.734 -0.642
C -1.823 -1.685 -0.547
O 1.909 2.333 -0.933
C 0.413 0.924 -2.163
H -0.413 -1.689 -2.167
H 4.083 0.090 1.729
F 2.184 -1.056 -1.721
H -1.005 2.063 -0.202
H -2.753 0.844 2.586
C 1.652 1.220 -1.320
H -4.412 1.884 0.416
C -0.903 -1.095 -1.408
N 4.615 -0.706 -0.122
N -4.282 1.401 1.296
F -0.079 2.116 -2.641
C 2.308 -0.370 0.561
C -2.166 0.436 0.570
H 4.225 1.282 -0.653
C -2.851 1.298 1.600
H 4.558 -1.615 -0.565
H 4.363 0.173 -2.036
H 1.638 -1.227 0.595

### NCc1cc([C@@H](O)[C@H]2CCNC2)cc2occc12, C14H18N2O2

Rotational constants (GHz): 0.731, 0.228, 0.209

36
NCc1cc([C@@H](O)[C@H]2CCNC2)cc2occc12
C 0.789 -2.229 -1.029
C 2.418 -3.563 -1.588
H 4.393 -0.873 2.610
H -0.975 4.126 -1.963
H -1.108 -1.605 -1.851
H -2.570 -0.187 -0.696
H 2.890 -4.255 -2.261
H -2.019 4.275 0.026
C 2.418 -1.289 2.277
H 3.754 -0.038 1.371
C -1.911 0.120 0.127
H -0.999 1.913 0.811
H 2.012 -0.594 3.019
O 1.205 -3.081 -2.006
C -0.406 -1.523 -1.032
H -3.698 1.977 -0.577
C 0.278 -0.640 1.121
H 2.477 -2.271 2.753
O -2.587 -0.043 1.372
C -1.000 1.996 -1.357
H -2.301 3.190 -2.633
C -1.645 1.606 -0.017
C -0.652 -0.710 0.064
H -2.682 -0.984 1.535
H -1.192 1.231 -2.111
C 1.463 -1.358 1.119
C -1.685 3.331 -1.745
H 0.081 2.091 -1.269
N 3.766 -0.945 1.819
C 1.726 -2.168 0.002
H 3.705 -3.252 0.135
C 2.790 -3.055 -0.393
C -2.915 2.463 0.015
H 0.043 -0.011 1.970
N -2.559 3.725 -0.632
H -3.304 2.627 1.016

### NCc1cc(/C=C/c2conc2C(N)=O)n[nH]1, C10H11N5O2

Rotational constants (GHz): 1.129, 0.177, 0.153

28
NCc1cc(/C=C/c2conc2C(N)=O)n[nH]1
H -0.408 3.772 -2.464
H -0.741 1.283 -1.102
O -3.021 -1.693 0.749
N -3.699 -3.461 1.999
H 1.421 5.263 -3.338
C 0.621 3.491 -2.700
C -2.771 -2.615 1.505
C 1.034 2.381 -1.791
H 2.088 -0.931 0.782
H 1.822 -2.795 2.448
N -1.162 -3.888 2.791
H 0.628 3.135 -3.732
C 0.758 -2.894 2.333
O 0.193 -3.895 3.032
H 1.480 5.071 -1.725
N 1.586 4.587 -2.606
N 2.338 2.152 -1.521
C -0.175 -2.204 1.620
C -0.024 -1.056 0.738
C 1.312 0.636 -0.459
H -4.658 -3.320 1.744
C 1.159 -0.518 0.406
H -0.945 -0.647 0.350
N 2.539 1.103 -0.709
H -3.434 -4.191 2.634
H 3.108 2.718 -1.830
C 0.327 1.413 -1.117
C -1.378 -2.895 1.963